**Computed geometry (gas phase, Å, at the energy minimum)**

**C=C[C@H](O)OC(=O)Cc1ccc([N+](=O)[O-])cc1, C11H11NO5**

Rotational constants (GHz): 0.937, 0.206, 0.183

28
C=C[C@H](O)OC(=O)Cc1ccc([N+](=O)[O-])cc1 C11H11NO5
H -0.127 -1.218 1.682
O 3.496 0.189 -1.905
C 0.941 1.258 1.334
C -3.169 0.125 1.164
C 1.540 1.132 -0.046
H -1.208 2.846 0.890
O -4.856 -1.440 1.287
C -0.513 0.858 1.301
H -3.607 2.179 0.771
H 4.187 -1.966 -2.714
C 2.238 -1.818 -1.952
O 1.765 2.062 -0.783
H 1.494 0.612 2.015
H 1.505 0.158 -2.370
H -2.530 -1.872 1.571
H 1.317 -2.321 -1.689
H 3.224 -3.547 -2.611
C -1.494 1.814 1.040
O 1.767 -0.147 -0.368
N -4.584 -0.264 1.097
C -2.833 1.455 0.969
C -2.219 -0.850 1.424
C -0.886 -0.473 1.488
C 2.237 -0.343 -1.733
C 3.275 -2.480 -2.454
H 1.050 2.293 1.645
H 3.389 1.146 -1.908
O -5.401 0.612 0.856

**C=C[C@H](OC(=O)CB(O)O)C(C)=O, C7H11BO5**

Rotational constants (GHz): 1.399, 0.466, 0.440

24
C=C[C@H](OC(=O)CB(O)O)C(C)=O C7H11BO5
O 0.209 -3.237 3.212
C -0.031 0.131 -2.332
H 1.076 1.347 -0.956
H 1.039 1.630 -3.354
O -1.204 -1.866 1.952
O -1.655 0.468 0.425
H -1.295 -1.123 1.338
C 1.396 -1.539 1.810
C -1.259 2.588 -0.588
O 0.743 -0.564 -0.222
C -0.954 1.155 -0.285
H -2.279 2.821 -0.303
H -0.673 -0.739 -2.401
C 0.303 0.578 -0.944
B 0.046 -2.213 2.328
C 0.391 0.766 -3.423
C 1.160 -0.288 1.044
H 0.105 0.434 -4.410
H 1.891 -2.272 1.172
O 1.249 0.841 1.453
H -0.568 3.202 -0.006
H -1.093 2.806 -1.641
H 2.041 -1.324 2.658
H -0.639 -3.603 3.474